# Reaction enthalpies from bond strengths, calculated (gas phase, 298.15 K, bond dissociation enthalpies in kJ/mol, machine-learned potential, ±2 kJ/mol)

CC(C=O)CC1CC1 + O -> O=CC(O)CC1CC1 + C; broken C-C in CC(C=O)CC1CC1 333.0, O-H in O 496.4; formed C-O in O=CC(O)CC1CC1 366.4, C-H in C 438.0; ΔH 829.4 - 804.4 = 25.0 kJ/mol

COC(C)=NCc1ccc([N+](=O)[O-])cc1 + F -> O=[N+]([O-])c1ccc(CF)cc1 + COC(C)=N; broken C-N in COC(C)=NCc1ccc([N+](=O)[O-])cc1 282.8, F-H in F 570.3; formed C-F in O=[N+]([O-])c1ccc(CF)cc1 409.7, N-H in COC(C)=N 411.0; ΔH 853.1 - 820.7 = 32.4 kJ/mol

CC(C)(C)CNS(=O)(=O)CN + Br -> CC(C)(C)CBr + NCS(N)(=O)=O; broken C-N in CC(C)(C)CNS(=O)(=O)CN 375.9, Br-H in Br 364.7; formed C-Br in CC(C)(C)CBr 302.6, N-H in NCS(N)(=O)=O 444.8; ΔH 740.6 - 747.4 = -6.8 kJ/mol

CCOC1COC2CCCCC2C1 + C -> CC1COC2CCCCC2C1 + CCO; broken C-O in CCOC1COC2CCCCC2C1 367.8, C-H in C 438.0; formed C-C in CC1COC2CCCCC2C1 382.1, O-H in CCO 438.5; ΔH 805.8 - 820.6 = -14.8 kJ/mol

NC(C(=O)O)c1cccs1 + Cl -> NC(Cl)C(=O)O + c1ccsc1; broken C-C in NC(C(=O)O)c1cccs1 360.2, Cl-H in Cl 431.1; formed C-Cl in NC(Cl)C(=O)O 274.1, C-H in c1ccsc1 493.2; ΔH 791.3 - 767.3 = 24.0 kJ/mol